Conformers, computed (gas phase, atoms numbered as in the SMILES, hydrogens last, ±0.1 kcal/mol)

**C[C@@H](C[C@]1(C(=O)O)CCCO1)OC(F)(F)NP(C)C**

| conformer | shape | energy above the lowest (kcal/mol) |
| --- | --- | --- |
| 1 | C1-C2-C3-C4 -179°; C2-C3-C4-C5 -68°; C3-C4-C5-O6 126°; C4-C5-O7-H26 178°; C1-C2-O12-C13 96°; hydrogen bond N16-H···O6 2.21 Å | 0.00 |
| 2 | C1-C2-C3-C4 -65°; C2-C3-C4-C5 -50°; C3-C4-C5-O6 -61°; C4-C5-O7-H26 2°; C1-C2-O12-C13 106°; hydrogen bond O7-H···O11 1.87 Å | 4.38 |
| 3 | C1-C2-C3-C4 177°; C2-C3-C4-C5 50°; C3-C4-C5-O6 -80°; C4-C5-O7-H26 6°; C1-C2-O12-C13 68°; hydrogen bond O7-H···O11 1.89 Å | 4.51 |
| 4 | C1-C2-C3-C4 -70°; C2-C3-C4-C5 -52°; C3-C4-C5-O6 -64°; C4-C5-O7-H26 2°; C1-C2-O12-C13 117°; hydrogen bond O7-H···O11 1.87 Å | 4.57 |
| 5 | C1-C2-C3-C4 -174°; C2-C3-C4-C5 58°; C3-C4-C5-O6 11°; C4-C5-O7-H26 -175°; C1-C2-O12-C13 113° | 4.84 |

**CC(=O)Nc1ncc2cc(C(N)=O)cc([N+](=O)[O-])c2n1**

| conformer | shape | energy above the lowest (kcal/mol) |
| --- | --- | --- |
| 1 | C1-C2-N4-C5 0°; C2-N4-C5-N6 176°; C9-C10-C11-N12 164°; C10-C11-N12-H27 -21°; C14-C15-N16-O17 44° | 0.00 |
| 2 | C1-C2-N4-C5 0°; C2-N4-C5-N6 -2°; C9-C10-C11-N12 164°; C10-C11-N12-H27 -20°; C14-C15-N16-O17 46° | 2.19 |
| 3 | C1-C2-N4-C5 0°; C2-N4-C5-N6 -2°; C9-C10-C11-N12 21°; C10-C11-N12-H27 25°; C14-C15-N16-O17 56° | 2.82 |
| 4 | C1-C2-N4-C5 179°; C2-N4-C5-N6 -2°; C9-C10-C11-N12 -165°; C10-C11-N12-H27 173°; C14-C15-N16-O17 -45° | 5.26 |
| 5 | C1-C2-N4-C5 179°; C2-N4-C5-N6 -3°; C9-C10-C11-N12 19°; C10-C11-N12-H27 173°; C14-C15-N16-O17 123° | 5.64 |

**COCC/N=C(\C[Si](C)(C)C)OC**

| conformer | shape | energy above the lowest (kcal/mol) |
| --- | --- | --- |
| 1 | C1-O2-C3-C4 175°; O2-C3-C4-N5 -71°; C3-C4-N5-C6 100°; N5-C6-C7-Si8 93°; C6-C7-Si8-C9 178° | 0.00 |
| 2 | C1-O2-C3-C4 179°; O2-C3-C4-N5 -179°; C3-C4-N5-C6 -175°; N5-C6-C7-Si8 98°; C6-C7-Si8-C9 -172° | 0.52 |
| 3 | C1-O2-C3-C4 -180°; O2-C3-C4-N5 177°; C3-C4-N5-C6 95°; N5-C6-C7-Si8 95°; C6-C7-Si8-C9 -58° | 0.87 |
| 4 | C1-O2-C3-C4 180°; O2-C3-C4-N5 179°; C3-C4-N5-C6 177°; N5-C6-C7-Si8 93°; C6-C7-Si8-C9 16° | 1.55 |